Conformers, computed (isolated molecules, atoms numbered as in the SMILES, hydrogens last, ±0.1 kcal/mol)

C=C[C@@H](S/C=C/S(C)(=O)=O)S(C)(=O)=O:

{"conformer": "1", "shape": "C1-C2-C3-S4 3°; C2-C3-S4-C5 -162°; C3-S4-C5-C6 -158°; C5-C6-S7-C8 -101°; C2-C3-S11-C12 -64°", "energy_above_the_lowest_kcal_per_mol": 0.00}
{"conformer": "2", "shape": "C1-C2-C3-S4 1°; C2-C3-S4-C5 -164°; C3-S4-C5-C6 -155°; C5-C6-S7-C8 -100°; C2-C3-S11-C12 -65°", "energy_above_the_lowest_kcal_per_mol": 0.02}
{"conformer": "3", "shape": "C1-C2-C3-S4 122°; C2-C3-S4-C5 59°; C3-S4-C5-C6 161°; C5-C6-S7-C8 100°; C2-C3-S11-C12 178°", "energy_above_the_lowest_kcal_per_mol": 1.50}
{"conformer": "4", "shape": "C1-C2-C3-S4 -74°; C2-C3-S4-C5 -161°; C3-S4-C5-C6 -162°; C5-C6-S7-C8 -104°; C2-C3-S11-C12 59°", "energy_above_the_lowest_kcal_per_mol": 1.69}
{"conformer": "5", "shape": "C1-C2-C3-S4 117°; C2-C3-S4-C5 -75°; C3-S4-C5-C6 -176°; C5-C6-S7-C8 110°; C2-C3-S11-C12 170°", "energy_above_the_lowest_kcal_per_mol": 1.85}

C=C[C@@H](S/C=C/S(C)(=O)=O)[S@](C)=O:

{"conformer": "1", "shape": "C1-C2-C3-S4 114°; C2-C3-S4-C5 59°; C3-S4-C5-C6 155°; C5-C6-S7-C8 95°; C2-C3-S11-C12 56°", "energy_above_the_lowest_kcal_per_mol": 0.00}
{"conformer": "2", "shape": "C1-C2-C3-S4 117°; C2-C3-S4-C5 -177°; C3-S4-C5-C6 -171°; C5-C6-S7-C8 -111°; C2-C3-S11-C12 67°", "energy_above_the_lowest_kcal_per_mol": 0.29}
{"conformer": "3", "shape": "C1-C2-C3-S4 115°; C2-C3-S4-C5 -68°; C3-S4-C5-C6 -170°; C5-C6-S7-C8 111°; C2-C3-S11-C12 63°", "energy_above_the_lowest_kcal_per_mol": 0.53}
{"conformer": "4", "shape": "C1-C2-C3-S4 117°; C2-C3-S4-C5 -69°; C3-S4-C5-C6 -177°; C5-C6-S7-C8 -114°; C2-C3-S11-C12 62°", "energy_above_the_lowest_kcal_per_mol": 0.93}

C=C[C@@H](S/C=C\S(C)(=O)=O)[S@@](C)=O:

{"conformer": "1", "shape": "C1-C2-C3-S4 123°; C2-C3-S4-C5 -167°; C3-S4-C5-C6 -169°; C5-C6-S7-C8 86°; C2-C3-S11-C12 70°", "energy_above_the_lowest_kcal_per_mol": 0.00}
{"conformer": "2", "shape": "C1-C2-C3-S4 125°; C2-C3-S4-C5 -167°; C3-S4-C5-C6 -167°; C5-C6-S7-C8 83°; C2-C3-S11-C12 73°", "energy_above_the_lowest_kcal_per_mol": 0.01}
{"conformer": "3", "shape": "C1-C2-C3-S4 -57°; C2-C3-S4-C5 -168°; C3-S4-C5-C6 -171°; C5-C6-S7-C8 91°; C2-C3-S11-C12 66°", "energy_above_the_lowest_kcal_per_mol": 0.24}
{"conformer": "4", "shape": "C1-C2-C3-S4 -55°; C2-C3-S4-C5 -168°; C3-S4-C5-C6 -169°; C5-C6-S7-C8 85°; C2-C3-S11-C12 65°", "energy_above_the_lowest_kcal_per_mol": 0.25}
{"conformer": "5", "shape": "C1-C2-C3-S4 116°; C2-C3-S4-C5 59°; C3-S4-C5-C6 175°; C5-C6-S7-C8 -98°; C2-C3-S11-C12 174°", "energy_above_the_lowest_kcal_per_mol": 0.89}